## Reaction energies, computed (gas phase, 298.15 K, ±1.3 to 3 kJ/mol)

| reaction | reaction enthalpy (kJ/mol) | Gibbs energy of reaction (kJ/mol) |
| --- | --- | --- |
| cyclopropane, C1CC1 + chlorine, ClCl = chlorocyclopropane, ClC1CC1 + hydrogen chloride, Cl | -118 | -121 |
| cyclopropane, C1CC1 + hydrogen, [H][H] = propane, CCC | -160 | -130 |
| cyclopropyloxirane, C1CC1C1CO1 + chlorine, ClCl = ClC1CC1C1CO1 + hydrogen chloride, Cl | -118 | -117 |
| cyclopropyloxirane, C1CC1C1CO1 + chlorine, ClCl = ClC1(C2CO2)CC1 + hydrogen chloride, Cl | -124 | -121 |
| C1OC1C1CC1C1CO1 + chlorine, ClCl = ClC1(C2CO2)CC1C1CO1 + hydrogen chloride, Cl | -117 | -115 |
| C1OC1C1CC1C1CO1 + hydrogen, [H][H] = C(CC1CO1)CC1CO1 | -141 | -108 |
| C=C(C)C1CC1Br + methane, C = propene, C=CC + CC1CC1Br | 26 | 18 |
| C=C(C)C1CC1Br + bromine, BrBr = CC(Br)(CBr)C1CC1Br | -119 | -68 |
| C=C(C)C1CC1N(C)C + hydrogen, [H][H] = CC(C)C1CC1N(C)C | -119 | -82 |
| C=C(C)C1CC1N(C)C + methane, C = C=CC1CC1N(C)C + ethane, CC | 24 | 20 |
| C=C(C)C1CC1SC + bromine, BrBr = CSC1CC1C(C)(Br)CBr | -119 | -70 |
| C=C(C)C1CC1SC + hydrogen, [H][H] = C=C(C)C(C)CSC | -143 | -108 |
| C=CC1CC1B(O)O + hydrogen chloride, Cl = CC(Cl)C1CC1B(O)O | -70 | -25 |
| C=CC1CC1B(O)O + chlorine, ClCl = C=CC1C(Cl)C1B(O)O + hydrogen chloride, Cl | -114 | -112 |
| C=CC1CC1Br + hydrogen, [H][H] = CCC1CC1Br | -127 | -91 |
| C=CC1CC1Br + methane, C = ethylene, C=C + CC1CC1Br | 21 | 18 |